Reaction energies (calculated, gas phase, 298.15 K, from a machine-learned potential, ±0.7 kcal/mol)

reaction: heat of reaction (kcal/mol)
CS(=O)(=O)c1cnc(Sc2ncc(C#N)cn2)c(F)c1 + C → C#N + Cc1cnc(Sc2ncc(S(C)(=O)=O)cc2F)nc1: 5.4
CS(=O)(=O)c1cnc(Sc2ncc(C#N)cn2)c(F)c1 + O → CS(=O)(=O)c1cnc(Sc2ncc(C(N)=O)cn2)c(F)c1: -19.2
CS(=O)(=O)c1cnc2c(Cl)nc(C=NO)cc2n1 + [H][H] → CS(=O)(=O)c1cnc2c(Cl)nc(CNO)cc2n1: -14.4
CS(=O)(=O)c1cnc2c(Cl)nc(C=NO)cc2n1 + ClCl → CS(=O)(=O)c1nc2cc(C=NO)nc(Cl)c2nc1Cl + Cl: -26.6
CS(=O)(=O)c1cnn[nH]1 + ClCl → CS(=O)(=O)c1[nH]nnc1Cl + Cl: -25.4
CS(=O)(=O)c1cnn[nH]1 + O[N+](=O)[O-] → CS(=O)(=O)c1[nH]nnc1[N+](=O)[O-] + O: -21.4
CS(=O)(=O)c1cnnnc1C(=O)Oc1ccccc1N + O[N+](=O)[O-] → CS(=O)(=O)c1c(C(=O)Oc2ccccc2N)nnnc1[N+](=O)[O-] + O: -17.5
CS(=O)(=O)c1cnnnc1C(=O)Oc1ccccc1N + C → Cc1nnncc1S(C)(=O)=O + Nc1ccccc1OC=O: 3.9
CS(=O)(=O)c1cnnnc1F + O[N+](=O)[O-] → CS(=O)(=O)c1c(F)nnnc1[N+](=O)[O-] + O: -15.9
CS(=O)(=O)c1cnnnc1F + ClCl → CS(=O)(=O)c1c(F)nnnc1Cl + Cl: -22.3
CS(=O)(=O)c1cnns1 + O[N+](=O)[O-] → CS(=O)(=O)c1snnc1[N+](=O)[O-] + O: -18.7
CS(=O)(=O)c1cnns1 + ClCl → CS(=O)(=O)c1snnc1Cl + Cl: -25.0
CS(=O)(=O)c1cnoc1 + ClCl → O=S(=O)(CCl)c1cnoc1 + Cl: -22.9
CS(=O)(=O)c1cnoc1 + O[N+](=O)[O-] → CS(=O)(=O)c1conc1[N+](=O)[O-] + O: -18.1
CS(=O)(=O)c1cnsc1 + ClCl → O=S(=O)(CCl)c1cnsc1 + Cl: -23.1
CS(=O)(=O)c1cnsc1 + ClCl → CS(=O)(=O)c1cnsc1Cl + Cl: -23.2